Bonds broken and formed (computed, gas phase, 298.15 K, bond dissociation enthalpies in kJ/mol, ±2 kJ/mol):

C=CCC(=O)NCC#N + CCl -> C=C(C)CC(=O)NCC#N + Cl: ΔH -49 kJ/mol
  broken: C-H in C=CCC(=O)NCC#N 453, C-Cl in CCl 350
  formed: C-C in C=C(C)CC(=O)NCC#N 421, H-Cl in Cl 431

C=CCC(=O)OCC#N + CCl -> CC(=O)OCC#N + C=CCCl: ΔH -7 kJ/mol
  broken: C-C in C=CCC(=O)OCC#N 337, C-Cl in CCl 350
  formed: C-C in CC(=O)OCC#N 404, C-Cl in C=CCCl 290

O=CCCCc1ccccc1 + S -> SCc1ccccc1 + CCC=O: ΔH 19 kJ/mol
  broken: C-C in O=CCCCc1ccccc1 325, S-H in S 380
  formed: C-S in SCc1ccccc1 261, C-H in CCC=O 425